**Deprotonation enthalpies (computed, gas phase, 298.15 K, ±0.5 kcal/mol)**

CCc1cccc(NCF)c1

| ion formed | atom | deprotonation enthalpy (kcal/mol) |
| --- | --- | --- |
| CCc1cccc([N-]CF)c1 | N | 357.7 |

CCc1cccc(NCN(C)C)c1

| ion formed | atom | deprotonation enthalpy (kcal/mol) |
| --- | --- | --- |
| CCc1cccc([N-]CN(C)C)c1 | N | 361.6 |